Bond dissociation enthalpies, computed (isolated molecules, 298.15 K, from a machine-learned potential, ±0.5 kcal/mol)

CSC1CC(F)CO1:

| bond | radicals formed | bond dissociation enthalpy (kcal/mol) |
| --- | --- | --- |
| C-S | C[S] + FC1C[CH]OC1 | 70.9 |
| C-S | methyl radical, [CH3] + FC1COC([S])C1 | 75.7 |
| C-H | CS[C]1CC(F)CO1 + hydrogen atom, [H] | 92.4 |
| C-H | CSC1CC(F)[CH]O1 + hydrogen atom, [H] | 94.1 |
| C-H | [CH2]SC1CC(F)CO1 + hydrogen atom, [H] | 94.8 |
| C-H | CSC1[CH]C(F)CO1 + hydrogen atom, [H] | 99.2 |
| C-H | CSC1C[C](F)CO1 + hydrogen atom, [H] | 100.9 |
| C-F | CSC1C[CH]CO1 + fluorine atom, [F] | 112.6 |

CSC1CC(O)CO1:

| bond | radicals formed | bond dissociation enthalpy (kcal/mol) |
| --- | --- | --- |
| C-S | C[S] + OC1C[CH]OC1 | 70.7 |
| C-S | methyl radical, [CH3] + OC1COC([S])C1 | 75.8 |
| C-H | CS[C]1CC(O)CO1 + hydrogen atom, [H] | 92.3 |
| C-H | CSC1CC(O)[CH]O1 + hydrogen atom, [H] | 94.0 |
| C-O | CSC1C[CH]CO1 + hydroxyl radical, [OH] | 95.0 |
| C-H | [CH2]SC1CC(O)CO1 + hydrogen atom, [H] | 95.0 |
| C-H | CSC1C[C](O)CO1 + hydrogen atom, [H] | 97.8 |
| C-H | CSC1[CH]C(O)CO1 + hydrogen atom, [H] | 99.2 |
| O-H | CSC1CC([O])CO1 + hydrogen atom, [H] | 106.8 |

CSC1CCOC1:

| bond | radicals formed | bond dissociation enthalpy (kcal/mol) |
| --- | --- | --- |
| C-S | C[S] + [CH]1CCOC1 | 70.9 |
| C-S | methyl radical, [CH3] + [S]C1CCOC1 | 74.3 |
| C-H | CS[C]1CCOC1 + hydrogen atom, [H] | 92.0 |
| C-H | CSC1[CH]OCC1 + hydrogen atom, [H] | 92.1 |
| C-H | [CH2]SC1CCOC1 + hydrogen atom, [H] | 93.7 |
| C-H | CSC1C[CH]OC1 + hydrogen atom, [H] | 94.1 |
| C-H | CSC1[CH]COC1 + hydrogen atom, [H] | 97.0 |

CSC1COC(Br)C1:

| bond | radicals formed | bond dissociation enthalpy (kcal/mol) |
| --- | --- | --- |
| C-Br | CSC1C[CH]OC1 + bromine atom, [Br] | 69.3 |
| C-S | C[S] + BrC1C[CH]CO1 | 70.7 |
| C-S | methyl radical, [CH3] + [S]C1COC(Br)C1 | 74.5 |
| C-H | CS[C]1COC(Br)C1 + hydrogen atom, [H] | 92.0 |
| C-H | [CH2]SC1COC(Br)C1 + hydrogen atom, [H] | 93.9 |
| C-H | CSC1[CH]C(Br)OC1 + hydrogen atom, [H] | 94.5 |
| C-H | CSC1[CH]OC(Br)C1 + hydrogen atom, [H] | 95.7 |
| C-H | CSC1CO[C](Br)C1 + hydrogen atom, [H] | 97.1 |